Geometry, computed (isolated molecules, Å, at the energy minimum):

N#C[C@H]1CC[C@H](C(F)(F)F)C1, C7H8F3N:

Rotational constants (GHz): 2.340, 0.667, 0.643

19
C7H8F3N
F 1.0981 1.2654 -1.9389
H 1.0127 -1.5279 -0.2813
C -1.4592 0.0604 0.6221
H -1.1219 0.1907 -1.4883
H -0.5234 1.4279 2.0713
C 0.9152 0.3763 0.7851
H -2.4468 0.4935 0.4743
H -0.5063 1.9609 0.3853
C -0.8714 -0.4990 -0.6831
H 1.1648 -0.2559 1.6351
H -1.2647 -1.4775 -0.9427
F 2.7170 -0.0870 -1.5036
F 1.0858 -0.7285 -2.7568
C -1.5684 -0.9952 1.6343
C 1.3913 -0.0165 -1.6648
C 0.6545 -0.5145 -0.4516
H 1.7429 1.0645 0.6321
C -0.4085 1.0966 1.0423
N -1.6116 -1.8344 2.4292

NCN1CCO[C@H](C(=O)O)C1, C6H12N2O3:

Rotational constants (GHz): 2.294, 0.648, 0.531

23
C6H12N2O3
O -1.2400 -1.4394 0.6303
H -1.0286 -1.2522 -1.4137
H 1.3837 -0.8311 0.3975
C 0.7332 -0.5283 -0.4397
C -0.5901 0.8661 0.9570
H 1.4048 3.8257 -0.1035
N 0.7014 3.1273 -0.2960
H -0.9857 -3.3088 0.7991
C 1.2746 1.7971 -0.2494
H -2.3884 0.1615 0.0225
C -1.7302 -0.1185 0.8499
H 1.3104 -0.5838 -1.3609
H 0.0229 0.6179 1.8389
O 0.8387 -3.2355 -1.5579
C 0.0713 -2.9252 -0.6904
H 0.3223 3.3100 -1.2151
H -0.9754 1.8759 1.0776
O -0.4061 -3.8012 0.1988
H -2.3041 -0.1582 1.7718
C -0.4295 -1.4993 -0.5303
H 1.8782 1.7256 0.6684
H 1.9283 1.5603 -1.0949
N 0.2082 0.8139 -0.2600

CN(C)[C@H]1C[C@H](CN)CO1, C7H16N2O:

Rotational constants (GHz): 3.154, 0.706, 0.677

26
C7H16N2O
H 4.3021 -0.7337 1.2973
H 1.2888 -1.9155 -0.7481
H -0.9686 -0.1696 -2.1054
C -1.9662 0.9864 0.8534
C 2.7122 0.0782 0.2889
H -3.2838 -0.9803 -0.4149
C 0.5043 0.7574 -0.7920
C -0.8112 0.0074 -1.0395
H 1.1099 0.7294 -1.6997
N 3.2925 -0.7620 1.3360
C 1.2027 -0.0355 0.3093
C 0.6845 -1.4399 0.0344
O -0.6573 -1.2739 -0.4004
H 0.8307 0.2858 1.2867
H -1.0944 1.5844 1.1117
N -1.9798 0.6983 -0.5713
H -3.2050 -0.1973 -2.0046
H 3.0295 -0.4079 2.2467
H 2.9980 1.1343 0.3638
H 3.0773 -0.2856 -0.6743
H -2.8529 1.5687 1.0980
C -3.1955 -0.0171 -0.9307
H 0.3244 1.8008 -0.5446
H -4.0592 0.5955 -0.6763
H -1.9653 0.0780 1.4677
H 0.6820 -2.0862 0.9078

CN(C)c1ccc2nc(F)[nH]c2c1, C9H10FN3:

Rotational constants (GHz): 2.379, 0.430, 0.368

23
C9H10FN3
H -1.1516 -0.1039 2.7123
C 0.3701 -0.5255 -2.1334
C -0.8866 2.6502 -2.7170
C -0.1440 -0.5158 2.7114
H 0.8764 -2.1556 -0.8822
H 1.0248 -3.0592 0.9026
C 1.1570 -2.2507 1.6164
H -1.4615 3.3189 -0.7958
N -0.3685 1.6136 -3.2659
H 0.7159 -1.0112 -3.0339
F -1.2505 3.7453 -3.3475
C -0.1738 0.7525 -2.1800
H -0.0621 -1.1870 3.5617
H 2.1498 -1.8104 1.4638
C 0.0154 -0.5621 0.2963
N 0.0915 -1.2712 1.4999
H 0.5688 0.3090 2.8458
C 0.4596 -1.1621 -0.9078
C -0.5203 0.7310 0.2548
N -1.0695 2.5953 -1.3680
C -0.6047 1.3450 -0.9880
H -0.8540 1.2414 1.1437
H 1.1178 -2.6873 2.6109

OC[C@]12CCCC[C@]1(NC[C@@H]1CCNC1)CCCN2, C15H29N3O:

Rotational constants (GHz): 0.678, 0.228, 0.205

48
C15H29N3O
H -0.0627 0.9438 -0.2328
C -2.6811 -0.2086 0.1355
C -1.6325 -0.1786 1.2517
H 2.2156 0.0227 -0.2942
C -0.5780 -2.2601 0.2923
H 0.3521 -2.7015 -0.0724
H -0.7238 0.9576 3.6145
H 4.1378 1.9970 -2.0280
H 4.2480 1.9248 -3.7966
H -0.8693 -2.8550 1.1612
H 0.4539 -1.3671 2.6829
C 1.5970 0.5310 -2.2724
C -0.3133 -0.8164 0.7302
N -1.3311 1.2215 1.5788
C 0.9572 0.7018 2.2895
H 1.7999 2.2979 -1.0426
H -2.4631 -1.9454 2.2417
H -1.4622 -0.9608 3.2865
C 1.4756 2.0467 -2.0670
H 1.4221 1.2695 1.4803
H 2.5678 3.5716 -2.9252
N 0.0760 -0.0356 -0.4539
H -1.8594 -3.3725 -1.0409
C -0.3597 1.3702 2.6652
C -2.1928 -0.9189 2.4855
C -1.6501 -2.3305 -0.7931
H -3.6275 -1.5837 -1.2227
H 1.6397 0.7401 3.1396
H 1.6866 -1.1630 1.4680
N 2.3780 2.5900 -3.0766
C 1.4055 -0.2565 -0.9885
C 3.0105 0.3548 -2.8768
H -4.0686 -0.3894 2.4756
C 3.5819 1.7729 -2.9494
O -3.3097 -0.2318 3.0394
H -2.3250 0.4157 -0.6813
H 3.6327 -0.2983 -2.2642
H -2.1973 1.6721 1.8481
H 2.9477 -0.0802 -3.8719
H -0.2017 2.4368 2.8239
H 0.4622 2.4187 -2.2063
H 0.8409 0.2110 -2.9888
H 1.5313 -1.3202 -1.2029
C -2.9414 -1.6265 -0.3755
H -1.2626 -1.8509 -1.6921
H -3.6098 0.2452 0.4958
C 0.7491 -0.7426 1.8375
H -3.4463 -2.2190 0.3926